Reaction enthalpies from bond strengths, calculated (gas phase, 298.15 K, bond dissociation enthalpies in kJ/mol, ±2 kJ/mol):

CCC=CC(=O)CC(N)=O + chloromethane (CCl) → CCC=CC(=O)CC(=O)NC + hydrogen chloride (Cl)
Broken: N-H in CCC=CC(=O)CC(N)=O 478, C-Cl in chloromethane (CCl) 350
Formed: N-C in CCC=CC(=O)CC(=O)NC 405, H-Cl in hydrogen chloride (Cl) 431
ΔH = 828 - 836 = -8 kJ/mol